## Bond dissociation enthalpies, calculated (gas phase, 298.15 K, some bonds left out, ±0.5 kcal/mol)

### CC(=O)C=C(O)O

bond,radicals formed,bond dissociation enthalpy (kcal/mol)
C-C,[CH3] + O=[C]C=C(O)O,88.6
C-C,C[C]=O + [CH]=C(O)O,115.4
C-H,[CH2]C(=O)C=C(O)O + [H],95.5
C-H,CC(=O)[C]=C(O)O + [H],117.4
O-H,CC(=O)C=C([O])O + [H],84.3

### CC(=O)C=C(O)P(C)C

bond,radicals formed,bond dissociation enthalpy (kcal/mol)
C-C,[CH3] + CP(C)C(O)=C[C]=O,89.0
C-C,C[C]=O + [CH]=C(O)P(C)C,105.9
C-O,CC(=O)C=[C]P(C)C + [OH],111.0
C-P,C[P]C(O)=CC(C)=O + [CH3],70.2
C-H,[CH2]C(=O)C=C(O)P(C)C + [H],96.1
C-H,CC(=O)[C]=C(O)P(C)C + [H],115.0
O-H,CC(=O)C=C([O])P(C)C + [H],94.2
C-H,[CH2]P(C)C(O)=CC(C)=O + [H],99.2

### CC(=O)C=C(O)S

bond,radicals formed,bond dissociation enthalpy (kcal/mol)
C-C,[CH3] + O=[C]C=C(O)S,89.8
C-C,C[C]=O + [CH]=C(O)S,110.6
C-O,CC(=O)C=[C]S + [OH],114.5
C-H,[CH2]C(=O)C=C(O)S + [H],95.7
C-H,CC(=O)[C]=C(O)S + [H],117.3
O-H,CC(=O)C=C([O])S + [H],90.7
S-H,CC(=O)C=C(O)[S] + [H],84.5

### CC(=O)C=C(O)S(C)=O

bond,radicals formed,bond dissociation enthalpy (kcal/mol)
C-C,[CH3] + CS(=O)C(O)=C[C]=O,86.8
C-C,C[C]=O + [CH]=C(O)S(C)=O,103.6
C-O,CC(=O)C=[C]S(C)=O + [OH],118.1
C-S,CC(=O)C=C(O)[S]=O + [CH3],53.1
C-H,[CH2]C(=O)C=C(O)S(C)=O + [H],96.0
C-H,CC(=O)[C]=C(O)S(C)=O + [H],112.7
O-H,CC(=O)C=C([O])S(C)=O + [H],93.7
C-H,[CH2]S(=O)C(O)=CC(C)=O + [H],102.4

### CC(=O)C=C(O)[SiH3]

bond,radicals formed,bond dissociation enthalpy (kcal/mol)
C-C,[CH3] + O=[C]C=C(O)[SiH3],88.4
C-C,C[C]=O + [CH]=C(O)[SiH3],103.8
C-O,CC(=O)C=[C][SiH3] + [OH],109.2
C-H,[CH2]C(=O)C=C(O)[SiH3] + [H],96.0
C-H,CC(=O)[C]=C(O)[SiH3] + [H],114.7
O-H,CC(=O)C=C([O])[SiH3] + [H],95.2
Si-H,CC(=O)C=C(O)[SiH2] + [H],90.5

### CC(=O)CC(=O)C=CO

bond,radicals formed,bond dissociation enthalpy (kcal/mol)
C-C,[CH3] + O=[C]CC(=O)C=CO,85.7
C-C,C[C]=O + [CH2]C(=O)C=CO,76.4
C-C,[CH2]C(C)=O + O=[C]C=CO,81.4
C-C,CC(=O)C[C]=O + [CH]=CO,108.1
C-O,[CH]=CC(=O)CC(C)=O + [OH],119.1
C-H,[CH2]C(=O)CC(=O)C=CO + [H],96.2
C-H,CC(=O)[CH]C(=O)C=CO + [H],91.1
C-H,CC(=O)CC(=O)[C]=CO + [H],117.1
O-H,CC(=O)CC(=O)C=C[O] + [H],93.5

### CCCC(=O)C=C(O)F

bond,radicals formed,bond dissociation enthalpy (kcal/mol)
C-C,[CH3] + [CH2]CC(=O)C=C(O)F,89.7
C-C,[CH2]CC + O=[C]C=C(O)F,90.6
C-C,CCC[C]=O + [CH]=C(O)F,114.5
C-O,CCCC(=O)C=[C]F + [OH],129.4
C-H,[CH2]CCC(=O)C=C(O)F + [H],101.6
C-H,C[CH]CC(=O)C=C(O)F + [H],98.7
C-H,CC[CH]C(=O)C=C(O)F + [H],90.9
C-H,CCCC(=O)[C]=C(O)F + [H],119.6
O-H,CCCC(=O)C=C([O])F + [H],87.2

### CN(C)CC(=O)C=CO

bond,radicals formed,bond dissociation enthalpy (kcal/mol)
C-N,[CH3] + C[N]CC(=O)C=CO,78.8
C-N,C[N]C + [CH2]C(=O)C=CO,73.1
C-C,[CH2]N(C)C + O=[C]C=CO,79.5
C-C,CN(C)C[C]=O + [CH]=CO,106.5
C-O,[CH]=CC(=O)CN(C)C + [OH],120.1
C-H,[CH2]N(C)CC(=O)C=CO + [H],95.1
C-H,CN(C)[CH]C(=O)C=CO + [H],76.9
C-H,CN(C)CC(=O)[C]=CO + [H],114.8
O-H,CN(C)CC(=O)C=C[O] + [H],94.2